Computed conformers of COc1cccc(CCC(C)C)c1 (isolated molecules, atoms numbered as in the SMILES, hydrogens last, ±0.004 eV)

conformer,shape,energy above the lowest (eV)
1,C1-O2-C3-C4 -180°; C6-C7-C8-C9 109°; C7-C8-C9-C10 -60°; C8-C9-C10-C11 -63°,0.000
2,C1-O2-C3-C4 1°; C6-C7-C8-C9 70°; C7-C8-C9-C10 62°; C8-C9-C10-C11 62°,0.000
3,C1-O2-C3-C4 1°; C6-C7-C8-C9 108°; C7-C8-C9-C10 -60°; C8-C9-C10-C11 174°,0.003
4,C1-O2-C3-C4 179°; C6-C7-C8-C9 -72°; C7-C8-C9-C10 -60°; C8-C9-C10-C11 174°,0.003
5,C1-O2-C3-C4 0°; C6-C7-C8-C9 87°; C7-C8-C9-C10 175°; C8-C9-C10-C11 62°,0.013